Conformers (computed, isolated molecules, atoms numbered as in the SMILES, hydrogens last, ±0.1 kcal/mol):

NC(=O)[C@H]1CNC[C@H]1CC(F)F:

conformer	shape	ΔE (kcal/mol)
1	H13-N1-C2-O3 -1°; N1-C2-C4-C5 -33°; C7-C8-C9-C10 -177°; C8-C9-C10-F11 175°; hydrogen bond N1-H···N6 2.06 Å	0.00
2	H13-N1-C2-O3 -176°; N1-C2-C4-C5 -38°; C7-C8-C9-C10 -63°; C8-C9-C10-F11 -61°; hydrogen bond N1-H···N6 2.07 Å	1.68
3	H13-N1-C2-O3 -9°; N1-C2-C4-C5 111°; C7-C8-C9-C10 -171°; C8-C9-C10-F11 56°	1.98
4	H13-N1-C2-O3 175°; N1-C2-C4-C5 137°; C7-C8-C9-C10 -63°; C8-C9-C10-F11 -60°	3.96
5	H13-N1-C2-O3 171°; N1-C2-C4-C5 138°; C7-C8-C9-C10 -71°; C8-C9-C10-F11 61°	4.09

NC(=O)[C@H]1CNC[C@@H]1CC(F)F:

conformer	shape	ΔE (kcal/mol)
1	H13-N1-C2-O3 -174°; N1-C2-C4-C5 149°; C7-C8-C9-C10 168°; C8-C9-C10-F11 69°	0.00
2	H13-N1-C2-O3 5°; N1-C2-C4-C5 -41°; C7-C8-C9-C10 65°; C8-C9-C10-F11 54°; hydrogen bond N1-H···N6 2.24 Å	0.41
3	H13-N1-C2-O3 175°; N1-C2-C4-C5 -42°; C7-C8-C9-C10 60°; C8-C9-C10-F11 179°; hydrogen bond N1-H···N6 2.22 Å	0.78
4	H13-N1-C2-O3 -9°; N1-C2-C4-C5 154°; C7-C8-C9-C10 169°; C8-C9-C10-F11 62°	1.36
5	H13-N1-C2-O3 167°; N1-C2-C4-C5 -32°; C7-C8-C9-C10 179°; C8-C9-C10-F11 83°; hydrogen bond N1-H···N6 2.18 Å	1.67

C1CN[C@H]2OCNC[C@H]2C1:

conformer	shape	ΔE (kcal/mol)
1	differs in other angles	0.00
2	O5 on C4 axial; C8 on C9 equatorial; N3 on C4 equatorial; C10 on C9 axial	0.58
3	differs in other angles	3.18
4	differs in other angles	4.09
5	differs in other angles	5.61

Nc1cccc(CCO)c1F:

conformer	shape	ΔE (kcal/mol)
1	H12-N1-C2-C3 -30°; C5-C6-C7-C8 -97°; C6-C7-C8-O9 62°; C7-C8-O9-H21 -59°	0.00
2	H12-N1-C2-C3 -29°; C5-C6-C7-C8 -76°; C6-C7-C8-O9 -62°; C7-C8-O9-H21 59°	1.06
3	H12-N1-C2-C3 -161°; C5-C6-C7-C8 -99°; C6-C7-C8-O9 179°; C7-C8-O9-H21 67°	1.16
4	H12-N1-C2-C3 160°; C5-C6-C7-C8 100°; C6-C7-C8-O9 -179°; C7-C8-O9-H21 -178°	1.27
5	H12-N1-C2-C3 31°; C5-C6-C7-C8 -97°; C6-C7-C8-O9 66°; C7-C8-O9-H21 -173°	1.66

N#CCC(=O)[C@H](O)C#N:

conformer	shape	ΔE (kcal/mol)
1	C2-C3-C4-O5 -140°; C3-C4-C6-O7 179°; C4-C6-O7-H13 -7°; hydrogen bond O7-H···O5 2.03 Å	0.00
2	C2-C3-C4-O5 -140°; C3-C4-C6-O7 23°; C4-C6-O7-H13 -86°	2.59
3	C2-C3-C4-O5 152°; C3-C4-C6-O7 72°; C4-C6-O7-H13 -76°	2.79
4	C2-C3-C4-O5 -4°; C3-C4-C6-O7 35°; C4-C6-O7-H13 -176°	3.18
5	C2-C3-C4-O5 133°; C3-C4-C6-O7 -46°; C4-C6-O7-H13 -83°	3.88

COC(=O)C1CCN(OC)CC1:

conformer	shape	ΔE (kcal/mol)
1	C1-O2-C3-O4 1°; O2-C3-C5-C6 -175°; C7-N8-O9-C10 -120°; C3 on C5 equatorial; O9 on N8 equatorial	0.00
2	C1-O2-C3-O4 0°; O2-C3-C5-C6 45°; C7-N8-O9-C10 -125°; C3 on C5 axial; O9 on N8 equatorial	0.45
3	C1-O2-C3-O4 0°; O2-C3-C5-C6 -60°; C7-N8-O9-C10 122°; C3 on C5 equatorial; O9 on N8 equatorial	0.68
4	C1-O2-C3-O4 1°; O2-C3-C5-C6 80°; C7-N8-O9-C10 -119°; C3 on C5 equatorial; O9 on N8 equatorial	0.72
5	C1-O2-C3-O4 0°; O2-C3-C5-C6 174°; C7-N8-O9-C10 -61°; C3 on C5 equatorial; O9 on N8 equatorial	5.53